Computed vibrations (isolated molecules, harmonic)

O=C(O)N1CCCNC1, C5H10N2O2:

Vibrational wavenumbers, cm⁻¹: 43, 104, 187, 275, 346, 407, 437, 455, 539, 551, 574, 639, 758, 782, 806, 864, 888, 916, 994, 1025, 1043, 1083, 1146, 1174, 1201, 1228, 1250, 1296, 1341, 1359, 1368, 1384, 1398, 1418, 1481, 1483, 1492, 1499, 1502, 1519, 1787, 3028, 3032, 3039, 3052, 3090, 3102, 3151, 3182, 3516, 3815
Zero-point energy: 103.0 kcal/mol
Entropy at 298.15 K (vibrations below 60 cm^-1 counted as 60): 370.3 J/(mol K)
Rotational constants (GHz): 2.939, 1.352, 1.059

SCC=C=CCl, C4H5ClS:

Vibrational wavenumbers, cm⁻¹: 47, 86, 149, 182, 231, 384, 472, 528, 705, 740, 776, 806, 880, 941, 1067, 1154, 1208, 1260, 1278, 1420, 1473, 2022, 2706, 3077, 3135, 3150, 3214
Zero-point energy: 47.3 kcal/mol
Entropy at 298.15 K (vibrations below 60 cm^-1 counted as 60): 367.3 J/(mol K)
Rotational constants (GHz): 11.642, 0.656, 0.649

CP(C)[C@@]1(C[C@@]2(S)C[C@@H]2O)C[C@H](CCO)N[C@@H]1O, C12H24NO3PS:

Vibrational wavenumbers, cm⁻¹: 26, 51, 60, 68, 78, 89, 120, 144, 170, 176, 182, 191, 194, 210, 224, 227, 240, 260, 274, 305, 312, 314, 328, 354, 379, 411, 418, 434, 466, 494, 520, 551, 620, 656, 664, 682, 708, 729, 759, 797, 807, 826, 852, 864, 876, 878, 896, 905, 924, 928, 932, 962, 975, 981, 1018, 1032, 1051, 1060, 1081, 1103, 1110, 1114, 1126, 1140, 1151, 1172, 1209, 1228, 1248, 1251, 1257, 1268, 1300, 1320, 1326, 1334, 1342, 1349, 1350, 1377, 1382, 1396, 1402, 1418, 1443, 1459, 1460, 1463, 1470, 1475, 1479, 1485, 1488, 1493, 1500, 1523, 2671, 2980, 3026, 3026, 3031, 3033, 3037, 3049, 3073, 3077, 3080, 3089, 3115, 3116, 3120, 3126, 3135, 3140, 3182, 3243, 3525, 3672, 3743, 3812
Zero-point energy: 224.8 kcal/mol
Entropy at 298.15 K (vibrations below 60 cm^-1 counted as 60): 623.5 J/(mol K)
Rotational constants (GHz): 0.432, 0.251, 0.200